## Computed conformers (gas phase, atoms numbered as in the SMILES, hydrogens last, ±0.4 kJ/mol)

### O=[N+]([O-])[C@@H](Cl)CO

conformer: shape | ΔE (kJ/mol)
1: O1-N2-C4-Cl5 79°; N2-C4-C6-O7 61°; C4-C6-O7-H11 -80° | 0.00
2: O1-N2-C4-Cl5 168°; N2-C4-C6-O7 -59°; C4-C6-O7-H11 -62° | 4.66
3: O1-N2-C4-Cl5 151°; N2-C4-C6-O7 175°; C4-C6-O7-H11 68° | 5.52
4: O1-N2-C4-Cl5 103°; N2-C4-C6-O7 -72°; C4-C6-O7-H11 54°; hydrogen bond O7-H···O3 2.11 Å | 6.81

11
O=[N+]([O-])[C@@H](Cl)CO conformer 1, 0.00 kJ/mol
O 2.1242 -0.9509 0.8972
N 1.3480 -0.4369 0.1177
O 1.4672 -0.4031 -1.0988
C 0.1220 0.2154 0.7184
Cl 0.6139 1.7807 1.3546
C -0.9713 0.3729 -0.3162
O -1.3600 -0.8793 -0.8220
H -0.1641 -0.4288 1.5425
H -1.8314 0.8099 0.1865
H -0.6356 1.0557 -1.0957
H -0.7130 -1.1357 -1.4843

11
O=[N+]([O-])[C@@H](Cl)CO conformer 2, 4.66 kJ/mol
O 1.7019 -1.1467 -0.8541
N 0.8545 -0.3288 -1.1783
O 0.3345 -0.2179 -2.2647
C 0.4432 0.5845 -0.0402
Cl -0.4951 1.9422 -0.6327
C -0.3486 -0.2352 0.9669
O -1.4939 -0.8090 0.4008
H 1.3724 0.9505 0.3832
H -0.5781 0.4166 1.8125
H 0.2837 -1.0524 1.3055
H -2.0746 -0.1038 0.1012

11
O=[N+]([O-])[C@@H](Cl)CO conformer 3, 5.52 kJ/mol
O 0.7760 1.8037 -1.3917
N 0.2718 0.6924 -1.4487
O 0.4017 -0.1144 -2.3461
C -0.5038 0.3008 -0.2151
Cl -1.7937 -0.8190 -0.6133
C 0.4851 -0.3282 0.7602
O -0.1309 -0.6127 1.9855
H -0.9325 1.2161 0.1742
H 0.9191 -1.2147 0.2918
H 1.2724 0.3970 0.9567
H -0.7652 -1.3208 1.8465

11
O=[N+]([O-])[C@@H](Cl)CO conformer 4, 6.81 kJ/mol
O 0.4421 1.0951 -2.1986
N 0.4528 0.9322 -0.9939
O 0.5591 1.8165 -0.1542
C 0.3034 -0.4829 -0.4906
Cl 1.8907 -1.0421 0.0101
C -0.7271 -0.5388 0.6278
O -0.3111 0.0163 1.8384
H -0.0128 -1.0552 -1.3557
H -1.6395 -0.0669 0.2447
H -0.9398 -1.5900 0.8119
H -0.0179 0.9156 1.6600

### OC[C@@H](Cl)C(F)F

1: H8-O1-C2-C3 65°; O1-C2-C3-Cl4 -61°; C2-C3-C5-F6 60° | 0.00
2: H8-O1-C2-C3 -65°; O1-C2-C3-Cl4 65°; C2-C3-C5-F6 -52° | 2.92
3: H8-O1-C2-C3 63°; O1-C2-C3-Cl4 163°; C2-C3-C5-F6 171° | 5.89
4: H8-O1-C2-C3 -63°; O1-C2-C3-Cl4 65°; C2-C3-C5-F6 -60° | 7.13
5: H8-O1-C2-C3 175°; O1-C2-C3-Cl4 -67°; C2-C3-C5-F6 173° | 8.29

12
OC[C@@H](Cl)C(F)F conformer 1, 0.00 kJ/mol
O 0.5289 -1.7605 -0.3459
C -0.4803 -0.8446 -0.7030
C -0.5321 0.3498 0.2336
Cl -0.8955 -0.2062 1.8895
C 0.7794 1.1076 0.2607
F 1.0324 1.5470 -1.0005
F 0.6746 2.2004 1.0495
H 0.2988 -2.1319 0.5103
H -0.2367 -0.4874 -1.7015
H -1.4647 -1.3156 -0.7305
H -1.3233 1.0375 -0.0586
H 1.6184 0.5039 0.5964

12
OC[C@@H](Cl)C(F)F conformer 2, 2.92 kJ/mol
O -0.4343 0.6002 -2.1265
C -0.1848 -0.2753 -1.0524
C 0.1074 0.4851 0.2290
Cl -1.3384 1.4023 0.7351
C 0.5250 -0.4144 1.3731
F -0.3663 -1.4172 1.5470
F 1.7161 -0.9844 1.0527
H -1.2390 1.0861 -1.9297
H -1.0142 -0.9639 -0.8857
H 0.6991 -0.8518 -1.3182
H 0.8943 1.2163 0.0595
H 0.6352 0.1169 2.3162

12
OC[C@@H](Cl)C(F)F conformer 3, 5.89 kJ/mol
O -1.7822 -0.9255 -0.0357
C -0.5100 -0.9585 0.5647
C 0.1686 0.4079 0.5595
Cl 1.5101 0.3961 1.7295
C 0.7636 0.7587 -0.7870
F 1.1693 2.0426 -0.8151
F -0.1974 0.6252 -1.7508
H -1.6775 -0.6911 -0.9602
H -0.6612 -1.2587 1.5975
H 0.1497 -1.6950 0.0947
H -0.5342 1.1819 0.8585
H 1.6013 0.1166 -1.0556

12
OC[C@@H](Cl)C(F)F conformer 4, 7.13 kJ/mol
O 1.7666 -0.7409 1.2045
C 0.5705 -0.0423 0.9635
C 0.1455 -0.1344 -0.4923
Cl -0.2377 -1.8256 -0.8942
C -1.0378 0.7597 -0.7838
F -2.1051 0.4095 -0.0282
F -1.4043 0.6703 -2.0800
H 1.6051 -1.6691 1.0145
H 0.7712 1.0021 1.2046
H -0.2442 -0.3944 1.5993
H 0.9681 0.1626 -1.1396
H -0.7979 1.8024 -0.5681

### OC[C@@H](Cl)[C@@H]1CO1

1: H8-O1-C2-C3 63°; O1-C2-C3-Cl4 -61°; C2-C3-C5-C6 147° | 0.00
2: H8-O1-C2-C3 48°; O1-C2-C3-Cl4 169°; C2-C3-C5-C6 135°; hydrogen bond O1-H···O7 2.11 Å | 1.89
3: H8-O1-C2-C3 61°; O1-C2-C3-Cl4 -63°; C2-C3-C5-C6 -100° | 7.88
4: H8-O1-C2-C3 -59°; O1-C2-C3-Cl4 62°; C2-C3-C5-C6 -94° | 8.13
5: H8-O1-C2-C3 176°; O1-C2-C3-Cl4 -67°; C2-C3-C5-C6 144° | 9.49

14
OC[C@@H](Cl)[C@@H]1CO1 conformer 1, 0.00 kJ/mol
O -0.8620 -1.4730 -1.5992
C 0.3881 -1.2709 -0.9817
C 0.5285 0.1202 -0.3907
Cl 0.3828 1.3362 -1.7073
C -0.5132 0.4131 0.6460
C -0.2020 1.2718 1.7808
O -0.2186 -0.1555 1.9222
H -0.9240 -0.8579 -2.3352
H 0.4508 -1.9863 -0.1622
H 1.2130 -1.4564 -1.6732
H 1.5202 0.2444 0.0401
H -1.5403 0.3032 0.3218
H 0.7796 1.7240 1.8455
H -1.0028 1.7871 2.2932

14
OC[C@@H](Cl)[C@@H]1CO1 conformer 2, 1.89 kJ/mol
O 1.8927 -0.8896 -0.7444
C 0.7788 -1.5006 -0.1329
C -0.4629 -0.6337 -0.2788
Cl -1.9048 -1.5720 0.2060
C -0.4021 0.5851 0.5965
C -0.7635 1.9035 0.0929
O 0.6157 1.5295 0.2320
H 1.9282 0.0283 -0.4585
H 0.6204 -2.4513 -0.6360
H 0.9531 -1.7014 0.9295
H -0.5922 -0.3524 -1.3216
H -0.4674 0.3902 1.6613
H -1.0907 2.6677 0.7838
H -1.1053 1.9968 -0.9297

14
OC[C@@H](Cl)[C@@H]1CO1 conformer 3, 7.88 kJ/mol
O 0.4469 -1.1824 -1.5703
C 0.6823 0.2011 -1.4540
C -0.1090 0.8384 -0.3237
Cl -1.8557 0.6802 -0.6786
C 0.2499 0.2479 1.0140
C -0.5253 -0.7684 1.7108
O -0.5513 0.6046 2.1287
H -0.4878 -1.2993 -1.7618
H 1.7454 0.3154 -1.2403
H 0.4617 0.7271 -2.3851
H 0.0868 1.9101 -0.3027
H 1.3197 0.2886 1.2023
H -1.4471 -1.1229 1.2722
H -0.0164 -1.4404 2.3884

14
OC[C@@H](Cl)[C@@H]1CO1 conformer 4, 8.13 kJ/mol
O -1.8554 1.6532 1.0548
C -1.2719 0.4423 0.6418
C -0.1204 0.6471 -0.3272
Cl 1.1690 1.5727 0.4955
C 0.3803 -0.6714 -0.8529
C 1.4956 -1.4149 -0.2741
O 1.6356 -0.6992 -1.5084
H -1.1670 2.1764 1.4749
H -0.9216 -0.1501 1.4922
H -2.0571 -0.1181 0.1335
H -0.4441 1.2763 -1.1547
H -0.3975 -1.2345 -1.3621
H 1.5148 -2.4922 -0.3696
H 2.0399 -0.9876 0.5562

### OC[C@@H](Cl)[C@H]1CO1

1: H8-O1-C2-C3 57°; O1-C2-C3-Cl4 -54°; C2-C3-C5-C6 -17° | 0.00
2: H8-O1-C2-C3 62°; O1-C2-C3-Cl4 -63°; C2-C3-C5-C6 93° | 0.82
3: H8-O1-C2-C3 -58°; O1-C2-C3-Cl4 61°; C2-C3-C5-C6 91° | 1.29
4: H8-O1-C2-C3 -62°; O1-C2-C3-Cl4 63°; C2-C3-C5-C6 -138° | 2.86
5: H8-O1-C2-C3 -61°; O1-C2-C3-Cl4 67°; C2-C3-C5-C6 -21° | 3.13

14
OC[C@@H](Cl)[C@H]1CO1 conformer 1, 0.00 kJ/mol
O -0.6817 0.3874 -1.7854
C -0.7923 1.0323 -0.5369
C -0.7454 0.0859 0.6514
Cl -1.9984 -1.1865 0.4483
C 0.5745 -0.5908 0.9104
C 1.6424 -0.6712 -0.0813
O 1.6860 0.2978 0.9804
H -1.3927 -0.2574 -1.8412
H -1.7126 1.6173 -0.4767
H 0.0557 1.7111 -0.4544
H -1.0326 0.6363 1.5467
H 0.5442 -1.3350 1.6982
H 1.4791 -0.2640 -1.0678
H 2.3738 -1.4633 0.0083

14
OC[C@@H](Cl)[C@H]1CO1 conformer 2, 0.82 kJ/mol
O 0.3357 0.3472 2.1817
C 0.3712 1.0984 0.9899
C 0.7025 0.2496 -0.2248
Cl 2.3546 -0.4294 -0.0145
C -0.2651 -0.8726 -0.4315
C -1.4207 -0.6761 -1.3060
O -0.2887 -1.4349 -1.7381
H 1.2144 -0.0191 2.3157
H -0.6279 1.5135 0.8574
H 1.0833 1.9239 1.0565
H 0.7443 0.8653 -1.1214
H -0.3329 -1.5899 0.3762
H -1.5501 0.2742 -1.8098
H -2.3205 -1.2502 -1.1314

14
OC[C@@H](Cl)[C@H]1CO1 conformer 3, 1.29 kJ/mol
O 0.5126 0.0455 2.5933
C 0.6966 0.3246 1.2277
C -0.5287 -0.0007 0.3938
Cl -1.9035 1.0014 0.9755
C -0.3060 0.2661 -1.0601
C 0.2073 -0.7966 -1.9254
O -1.1681 -0.4116 -1.9635
H -0.2441 0.5577 2.8926
H 1.5167 -0.3087 0.8898
H 0.9780 1.3694 1.0639
H -0.8330 -1.0342 0.5429
H -0.1037 1.2987 -1.3226
H 0.3930 -1.7773 -1.5051
H 0.7830 -0.5345 -2.8028

14
OC[C@@H](Cl)[C@H]1CO1 conformer 4, 2.86 kJ/mol
O 0.9906 1.5068 -2.0796
C 1.0374 0.5259 -1.0714
C -0.1549 0.5949 -0.1323
Cl -1.6409 0.2760 -1.0776
C 0.0148 -0.3650 1.0130
C -1.0398 -1.2068 1.5663
O -0.0265 -1.7537 0.7116
H 0.2043 1.3421 -2.6068
H 1.1035 -0.4839 -1.4830
H 1.9403 0.7227 -0.4930
H -0.2610 1.6077 0.2531
H 0.8325 -0.0799 1.6701
H -2.0269 -1.1722 1.1282
H -0.9733 -1.5146 2.6014